Computed reaction enthalpies from bond strengths (isolated molecules, 298.15 K, bond dissociation enthalpies in kcal/mol, from a machine-learned potential, ±0.5 kcal/mol)

CSCC=CC(C)(C)C + hydrogen peroxide, OO → water, O + CSCC(O)=CC(C)(C)C: ΔH -69.0 kcal/mol
  broken: H-C in CSCC=CC(C)(C)C 109.2, O-O in hydrogen peroxide, OO 50.1
  formed: H-O in water, O 118.6, C-O in CSCC(O)=CC(C)(C)C 109.7

CCc1ccnc(C(N)=O)c1 + chlorine, ClCl → CCc1ccnc(C(N)=O)c1Cl + hydrogen chloride, Cl: ΔH -22.6 kcal/mol
  broken: C-H in CCc1ccnc(C(N)=O)c1 115.4, Cl-Cl in chlorine, ClCl 57.8
  formed: C-Cl in CCc1ccnc(C(N)=O)c1Cl 92.8, H-Cl in hydrogen chloride, Cl 103.0

CS(=O)(=O)c1cocc1C(N)=O + chloromethane, CCl → methane, C + NC(=O)c1cocc1S(=O)(=O)CCl: ΔH 1.7 kcal/mol
  broken: H-C in CS(=O)(=O)c1cocc1C(N)=O 104.7, C-Cl in chloromethane, CCl 83.6
  formed: H-C in methane, C 104.7, C-Cl in NC(=O)c1cocc1S(=O)(=O)CCl 81.9

COCC(=O)C1CCO1 + methane, C → CC(=O)C1CCO1 + dimethyl ether, COC: ΔH 2.0 kcal/mol
  broken: C-C in COCC(=O)C1CCO1 79.1, C-H in methane, C 104.7
  formed: C-C in CC(=O)C1CCO1 85.7, C-H in dimethyl ether, COC 96.1